Calculated enthalpies of isomers (isolated molecules, 298.15 K, machine-learned potential, ±2 kJ/mol)

C12H16N2:

| isomer | relative enthalpy (kJ/mol) |
| --- | --- |
| CC(C)c1cccc2cc(CN)[nH]c12 | 0.0 |
| CC(C)(C)CNc1cccc(C#N)c1 | 37.4 |
| CC(C)(C)c1cccc(NCC#N)c1 | 59.4 |
| CC(C)(C)Cc1cccc(C=[N+]=[N-])c1 | 148.5 |

C3H8ClO3P:

| isomer | relative enthalpy (kJ/mol) |
| --- | --- |
| CO[P@](C)(=O)OCCl | 0.0 |
| COP(=O)(CCl)OC | 35.0 |
| COP(OC)OCCl | 154.3 |